Computed reaction thermochemistry (isolated molecules, 298.15 K, ±0.03 eV):

reaction: type, reaction enthalpy (eV), ΔG (eV)
- CC(C)CC(N)(C#N)c1ccncc1 + ClCl ⇌ CC(CCl)CC(N)(C#N)c1ccncc1 + Cl: chlorination of a saturated carbon, -1.239, -1.204
- CC(C)CC(N)(C#N)c1ccncc1 + C ⇌ CC(C)C + CC(N)(C#N)c1ccncc1: exchange of groups with methane, 0.073, -0.006
- CC(C)CC(N)(C#N)c1ccncc1 + ClCl ⇌ CC(C)CC(N)(C#N)c1ccnc(Cl)c1 + Cl: chlorination of the aromatic ring, -1.326, -1.294
- CC(C)CC(N)(C#N)c1ccncc1 + O[N+](=O)[O-] ⇌ CC(C)CC(N)(C#N)c1ccnc([N+](=O)[O-])c1 + O: nitration of the aromatic ring with nitric acid, -1.207, -1.134
- CC(C)CC(N)(C#N)c1ccncc1 + C ⇌ C#N + CC(C)CC(C)(N)c1ccncc1: exchange of groups with methane, 0.342, 0.335
- CC(C)CC(N)(C#N)c1ccncc1 + ClCl ⇌ CC(C)C(Cl)C(N)(C#N)c1ccncc1 + Cl: chlorination of a saturated carbon, -1.222, -1.182
- CC(C)CC(N)(C#N)c1ccncc1 + O[N+](=O)[O-] ⇌ CC(C)CC(N)(C#N)c1ccncc1[N+](=O)[O-] + O: nitration of the aromatic ring with nitric acid, -0.974, -0.899
- CC(C)CC(N)(C#N)c1ccncc1 + O ⇌ CC(C)CC(N)(C(N)=O)c1ccncc1: addition of water to the C≡N bond, -0.875, -0.346
- CC(C)C1CSC(C=O)C1S(C)(=O)=O + [H][H] ⇌ CC(C)C1CSC(CO)C1S(C)(=O)=O: hydrogenation of the C=O bond, -0.786, -0.411
- CC(C)C1CSC(C=O)C1S(C)(=O)=O + ClCl ⇌ CC(C)C1CSC(C=O)C1(Cl)S(C)(=O)=O + Cl: chlorination of a saturated carbon, -0.906, -0.856
- CC(C)C1CSC(C=O)C1S(C)(=O)=O + OO ⇌ CC(C)C1CSC(C(=O)O)C1S(C)(=O)=O + O: oxidation of the C(=O)-H group with hydrogen peroxide, -3.747, -3.704
- CC(C)C1CSC(C=O)C1S(C)(=O)=O + NO ⇌ CC(C)C1CSC(C=NO)C1S(C)(=O)=O + O: oxime formation, -0.506, -0.443
- CC(C)C1CSC(C=O)C1S(C)(=O)=O + OO ⇌ CC(C)C1CS(=O)C(C=O)C1S(C)(=O)=O + O: oxidation of the sulfur atom with hydrogen peroxide, -2.116, -2.067
- CC(C)C1CSC(C=O)C1S(C)(=O)=O + C ⇌ CC1CSC(C=O)C1S(C)(=O)=O + CCC: exchange of groups with methane, 0.175, 0.062
- CC(C)C1CSC(C=O)C1S(C)(=O)=O + CO ⇌ COC(O)C1SCC(C(C)C)C1S(C)(=O)=O: addition of methanol to the carbonyl group, -0.501, 0.056
- CC(C)C1CSC(C=O)C1S(C)(=O)=O + O ⇌ CC(C)C1CSC(C(O)O)C1S(C)(=O)=O: hydration of the carbonyl group, -0.327, 0.180
- N#Cc1nc([N+](=O)[O-])c[nH]1 + O[N+](=O)[O-] ⇌ N#Cc1nc([N+](=O)[O-])c([N+](=O)[O-])[nH]1 + O: nitration of the aromatic ring with nitric acid, -0.647, -0.591
- N#Cc1nc([N+](=O)[O-])c[nH]1 + 3 [H][H] ⇌ N#Cc1nc(N)c[nH]1 + 2 O: reduction of the nitro group with hydrogen, -4.994, -4.855
- N#Cc1nc([N+](=O)[O-])c[nH]1 + O ⇌ NC(=O)c1nc([N+](=O)[O-])c[nH]1: addition of water to the C≡N bond, -1.300, -0.805
- N#Cc1nc([N+](=O)[O-])c[nH]1 + ClCl ⇌ N#Cc1nc([N+](=O)[O-])c(Cl)[nH]1 + Cl: chlorination of the aromatic ring, -0.956, -0.934
- N#Cc1nc([N+](=O)[O-])c[nH]1 + C ⇌ C#N + Cc1nc([N+](=O)[O-])c[nH]1: exchange of groups with methane, -0.029, -0.076
- CCCNC(=O)CCO + O ⇌ CCCN + O=C(O)CCO: hydrolysis of the C(=O)-N bond, 0.316, 0.259
- CCCNC(=O)CCO + C ⇌ CCCNC=O + CCCO: exchange of groups with methane, 0.507, 0.385
- CCCNC(=O)CCO + C ⇌ CCCNC(C)=O + CCO: exchange of groups with methane, 0.238, 0.093
- CCCNC(=O)CCO ⇌ CCCNC(=O)CC=O + [H][H]: loss of hydrogen from the alcohol, 0.844, 0.451
- CCCNC(=O)CCO + ClCl ⇌ CCC(Cl)NC(=O)CCO + Cl: chlorination of a saturated carbon, -1.369, -1.332
- CCCNC(=O)CCO ⇌ C=CC(=O)NCCC + O: loss of water, 0.477, -0.024
- CCCNC(=O)CCO + ClCl ⇌ CCCNC(=O)C(Cl)CO + Cl: chlorination of a saturated carbon, -1.275, -1.222